Effects of one substituent (calculated, isolated molecules, 298.15 K, ±0.02 eV)

Bond dissociation enthalpy

substituent	molecule	product	bond dissociation enthalpy (eV)
H	CC(=O)Nc1ccncc1	CC(=O)Nc1c[c]ncc1 + [H]	4.660
phenyl	CC(=O)Nc1ccncc1-c1ccccc1	CC(=O)Nc1c[c]ncc1-c1ccccc1 + [H]	4.668
aminomethyl	CC(=O)Nc1ccncc1CN	CC(=O)Nc1c[c]ncc1CN + [H]	4.669
cyclopropyl	CC(=O)Nc1ccncc1C1CC1	CC(=O)Nc1c[c]ncc1C1CC1 + [H]	4.669
isopropyl	CC(=O)Nc1ccncc1C(C)C	CC(=O)Nc1c[c]ncc1C(C)C + [H]	4.670
dimethylamino	CC(=O)Nc1ccncc1N(C)C	CC(=O)Nc1c[c]ncc1N(C)C + [H]	4.672
hydroxymethyl	CC(=O)Nc1ccncc1CO	CC(=O)Nc1c[c]ncc1CO + [H]	4.672
benzyl	CC(=O)Nc1ccncc1Cc1ccccc1	CC(=O)Nc1c[c]ncc1Cc1ccccc1 + [H]	4.672
methyl	CC(=O)Nc1ccncc1C	CC(=O)Nc1c[c]ncc1C + [H]	4.673
methylthio	CSc1cnccc1NC(C)=O	CSc1cn[c]cc1NC(C)=O + [H]	4.673
ethyl	CCc1cnccc1NC(C)=O	CCc1cn[c]cc1NC(C)=O + [H]	4.673
tert-butyl	CC(=O)Nc1ccncc1C(C)(C)C	CC(=O)Nc1c[c]ncc1C(C)(C)C + [H]	4.677
mercapto	CC(=O)Nc1ccncc1S	CC(=O)Nc1c[c]ncc1S + [H]	4.680
vinyl	C=Cc1cnccc1NC(C)=O	C=Cc1cn[c]cc1NC(C)=O + [H]	4.681
ethynyl	C#Cc1cnccc1NC(C)=O	C#Cc1cn[c]cc1NC(C)=O + [H]	4.683
methoxycarbonyl	COC(=O)c1cnccc1NC(C)=O	COC(=O)c1cn[c]cc1NC(C)=O + [H]	4.683
carboxy	CC(=O)Nc1ccncc1C(=O)O	CC(=O)Nc1c[c]ncc1C(=O)O + [H]	4.685
methoxy	COc1cnccc1NC(C)=O	COc1cn[c]cc1NC(C)=O + [H]	4.686
formyl	CC(=O)Nc1ccncc1C=O	CC(=O)Nc1c[c]ncc1C=O + [H]	4.687
acetyl	CC(=O)Nc1ccncc1C(C)=O	CC(=O)Nc1c[c]ncc1C(C)=O + [H]	4.687
methylsulfonyl	CC(=O)Nc1ccncc1S(C)(=O)=O	CC(=O)Nc1c[c]ncc1S(C)(=O)=O + [H]	4.690
carbamoyl	CC(=O)Nc1ccncc1C(N)=O	CC(=O)Nc1c[c]ncc1C(N)=O + [H]	4.691
acetoxy	CC(=O)Nc1ccncc1OC(C)=O	CC(=O)Nc1c[c]ncc1OC(C)=O + [H]	4.694
cyano	CC(=O)Nc1ccncc1C#N	CC(=O)Nc1c[c]ncc1C#N + [H]	4.696
bromo	CC(=O)Nc1ccncc1Br	CC(=O)Nc1c[c]ncc1Br + [H]	4.702
fluoro	CC(=O)Nc1ccncc1F	CC(=O)Nc1c[c]ncc1F + [H]	4.703
chloro	CC(=O)Nc1ccncc1Cl	CC(=O)Nc1c[c]ncc1Cl + [H]	4.703
trifluoromethyl	CC(=O)Nc1ccncc1C(F)(F)F	CC(=O)Nc1c[c]ncc1C(F)(F)F + [H]	4.704
acetamido	CC(=O)Nc1ccncc1NC(C)=O	CC(=O)Nc1c[c]ncc1NC(C)=O + [H]	4.712
amino	CC(=O)Nc1ccncc1N	CC(=O)Nc1c[c]ncc1N + [H]	4.714
hydroxy	CC(=O)Nc1ccncc1O	CC(=O)Nc1c[c]ncc1O + [H]	4.714
nitro	CC(=O)Nc1ccncc1[N+](=O)[O-]	CC(=O)Nc1c[c]ncc1[N+](=O)[O-] + [H]	4.719

substituent	molecule	product	bond dissociation enthalpy (eV)
2-thienyl	C=CC(=N)Cc1cccs1	C=CC(=N)[CH]c1cccs1 + [H]	3.611
methylthio	C=CC(=N)CSC	C=CC(=N)[CH]SC + [H]	3.727
4-(trifluoromethyl)phenyl	C=CC(=N)Cc1ccc(C(F)(F)F)cc1	C=CC(=N)[CH]c1ccc(C(F)(F)F)cc1 + [H]	3.756
isopropenyl	C=CC(=N)CC(=C)C	C=CC(=N)[CH]C(=C)C + [H]	3.799
acetoxy	C=CC(=N)COC(C)=O	C=CC(=N)[CH]OC(C)=O + [H]	3.840
acetyl	C=CC(=N)CC(C)=O	C=CC(=N)[CH]C(C)=O + [H]	3.865
chloro	C=CC(=N)CCl	C=CC(=N)[CH]Cl + [H]	3.873
chloromethyl	C=CC(=N)CCCl	C=CC(=N)[CH]CCl + [H]	3.986
H	C=CC(C)=N	[CH2]C(=N)C=C + [H]	4.082

Proton affinity

substituent	molecule	product	proton affinity (eV)
nitro	CC(C)COC(=O)C(N)[N+](=O)[O-]	CC(C)COC(=[OH+])C(N)[N+](=O)[O-]	8.463
cyano	CC(C)COC(=O)C(N)C#N	CC(C)COC(=[OH+])C(N)C#N	8.638
fluoro	CC(C)COC(=O)C(N)F	CC(C)COC(=[OH+])C(N)F	8.663
bromo	CC(C)COC(=O)C(N)Br	CC(C)COC(=[OH+])C(N)Br	8.697
chloro	CC(C)COC(=O)C(N)Cl	CC(C)COC(=[OH+])C(N)Cl	8.712
methylsulfonyl	CC(C)COC(=O)C(N)S(C)(=O)=O	CC(C)COC(=[OH+])C(N)S(C)(=O)=O	8.781
trifluoromethyl	CC(C)COC(=O)C(N)C(F)(F)F	CC(C)COC(=[OH+])C(N)C(F)(F)F	8.793
hydroxy	CC(C)COC(=O)C(N)O	CC(C)COC(=[OH+])C(N)O	8.903
mercapto	CC(C)COC(=O)C(N)S	CC(C)COC(=[OH+])C(N)S	8.946
formyl	CC(C)COC(=O)C(N)C=O	CC(C)COC(=[OH+])C(N)C=O	9.021
carboxy	CC(C)COC(=O)C(N)C(=O)O	CC(C)COC(=[OH+])C(N)C(=O)O	9.036
methoxy	COC(N)C(=O)OCC(C)C	COC(N)C(=[OH+])OCC(C)C	9.064
methylthio	CSC(N)C(=O)OCC(C)C	CSC(N)C(=[OH+])OCC(C)C	9.067
ethynyl	C#CC(N)C(=O)OCC(C)C	C#CC(N)C(=[OH+])OCC(C)C	9.112
amino	CC(C)COC(=O)C(N)N	CC(C)COC(=[OH+])C(N)N	9.126
acetoxy	CC(=O)OC(N)C(=O)OCC(C)C	CC(=O)OC(N)C(=[OH+])OCC(C)C	9.135
H	CC(C)COC(=O)CN	CC(C)COC(=[OH+])CN	9.182
vinyl	C=CC(N)C(=O)OCC(C)C	C=CC(N)C(=[OH+])OCC(C)C	9.197
methoxycarbonyl	COC(=O)C(N)C(=O)OCC(C)C	COC(=O)C(N)C(=[OH+])OCC(C)C	9.200
dimethylamino	CC(C)COC(=O)C(N)N(C)C	CC(C)COC(=[OH+])C(N)N(C)C	9.253
methyl	CC(C)COC(=O)C(C)N	CC(C)COC(=[OH+])C(C)N	9.272
hydroxymethyl	CC(C)COC(=O)C(N)CO	CC(C)COC(=[OH+])C(N)CO	9.293
ethyl	CCC(N)C(=O)OCC(C)C	CCC(N)C(=[OH+])OCC(C)C	9.316
cyclopropyl	CC(C)COC(=O)C(N)C1CC1	CC(C)COC(=[OH+])C(N)C1CC1	9.360
benzyl	CC(C)COC(=O)C(N)Cc1ccccc1	CC(C)COC(=[OH+])C(N)Cc1ccccc1	9.363
tert-butyl	CC(C)COC(=O)C(N)C(C)(C)C	CC(C)COC(=[OH+])C(N)C(C)(C)C	9.370
phenyl	CC(C)COC(=O)C(N)c1ccccc1	CC(C)COC(=[OH+])C(N)c1ccccc1	9.370
isopropyl	CC(C)COC(=O)C(N)C(C)C	CC(C)COC(=[OH+])C(N)C(C)C	9.378